Electron affinities of radicals, calculated (gas phase, 298.15 K, from a machine-learned potential, ±2 kJ/mol)

radical	anion	electron affinity (kJ/mol)
COP([O])(=O)OCCN	COP(=O)([O-])OCCN	408.8
COP([O])(=O)OCN	COP(=O)([O-])OCN	411.4
COP([O])(=O)OCSC	COP(=O)([O-])OCSC	437.8
COP([O])(=O)OCO	COP(=O)([O-])OCO	449.1